# Conformers, calculated (isolated molecules, atoms numbered as in the SMILES, hydrogens last, machine-learned potential, ±0.004 eV)

## C#CC/N=C/CSC

conformer: shape, relative energy (eV)
- 1: C2-C3-N4-C5 -113°; N4-C5-C6-S7 -107°; C5-C6-S7-C8 68°, 0.000
- 2: C2-C3-N4-C5 -116°; N4-C5-C6-S7 112°; C5-C6-S7-C8 -68°, 0.023
- 3: C2-C3-N4-C5 117°; N4-C5-C6-S7 -122°; C5-C6-S7-C8 -81°, 0.110
- 4: C2-C3-N4-C5 -118°; N4-C5-C6-S7 -121°; C5-C6-S7-C8 -78°, 0.119

## C#CC/N=C\CSC

- 1: C2-C3-N4-C5 -72°; N4-C5-C6-S7 -116°; C5-C6-S7-C8 66°, 0.000
- 2: C2-C3-N4-C5 -121°; N4-C5-C6-S7 109°; C5-C6-S7-C8 -66°, 0.021
- 3: C2-C3-N4-C5 -77°; N4-C5-C6-S7 -82°; C5-C6-S7-C8 -60°, 0.054
- 4: C2-C3-N4-C5 -81°; N4-C5-C6-S7 -91°; C5-C6-S7-C8 -175°, 0.060
- 5: C2-C3-N4-C5 -68°; N4-C5-C6-S7 117°; C5-C6-S7-C8 79°, 0.091

## CC(=O)N[C@H]1Cc2cn[nH]c2C1

- 1: C1-C2-N4-C5 177°; C2-N4-C5-C6 169°, 0.000
- 2: C1-C2-N4-C5 -177°; C2-N4-C5-C6 84°, 0.037
- 3: C1-C2-N4-C5 177°; C2-N4-C5-C6 -62°, 0.047
- 4: C1-C2-N4-C5 -14°; C2-N4-C5-C6 162°, 0.145

## Cc1cc(F)cc(OC(F)(F)F)c1NC(=O)c1ncc[nH]1

- 1: C6-C7-O8-C9 84°; C7-O8-C9-F10 -65°; C7-C13-N14-C15 118°; C13-N14-C15-O16 10°; N14-C15-C17-N18 2°, 0.000
- 2: C6-C7-O8-C9 -13°; C7-O8-C9-F10 67°; C7-C13-N14-C15 120°; C13-N14-C15-O16 8°; N14-C15-C17-N18 2°, 0.040
- 3: C6-C7-O8-C9 -41°; C7-O8-C9-F10 78°; C7-C13-N14-C15 -58°; C13-N14-C15-O16 3°; N14-C15-C17-N18 2°, 0.076
- 4: C6-C7-O8-C9 -84°; C7-O8-C9-F10 -55°; C7-C13-N14-C15 65°; C13-N14-C15-O16 2°; N14-C15-C17-N18 -1°, 0.083
- 5: C6-C7-O8-C9 -22°; C7-O8-C9-F10 -50°; C7-C13-N14-C15 -61°; C13-N14-C15-O16 166°; N14-C15-C17-N18 -7°, 0.258

## COC(C)(OC)C(F)F

- 1: C1-O2-C3-C4 175°; O2-C3-O5-C6 -65°; O2-C3-C7-F8 168°, 0.000
- 2: C1-O2-C3-C4 179°; O2-C3-O5-C6 62°; O2-C3-C7-F8 -52°, 0.048
- 3: C1-O2-C3-C4 74°; O2-C3-O5-C6 111°; O2-C3-C7-F8 -179°, 0.140
- 4: C1-O2-C3-C4 173°; O2-C3-O5-C6 -174°; O2-C3-C7-F8 -161°, 0.172
- 5: C1-O2-C3-C4 179°; O2-C3-O5-C6 -172°; O2-C3-C7-F8 72°, 0.217

## CC(=O)CC[C@H](CO)N(C)C

- 1: C1-C2-C4-C5 178°; C2-C4-C5-C6 174°; C4-C5-C6-C7 64°; C5-C6-C7-O8 -80°; C6-C7-O8-H22 -27°; hydrogen bond O8-H···N9 2.11 Å, 0.000
- 2: C1-C2-C4-C5 -175°; C2-C4-C5-C6 87°; C4-C5-C6-C7 -67°; C5-C6-C7-O8 -56°; C6-C7-O8-H22 77°; hydrogen bond O8-H···O3 1.93 Å, 0.016
- 3: C1-C2-C4-C5 138°; C2-C4-C5-C6 -78°; C4-C5-C6-C7 -178°; C5-C6-C7-O8 69°; C6-C7-O8-H22 -176°, 0.016
- 4: C1-C2-C4-C5 59°; C2-C4-C5-C6 180°; C4-C5-C6-C7 -71°; C5-C6-C7-O8 -177°; C6-C7-O8-H22 34°; hydrogen bond O8-H···N9 2.11 Å, 0.035
- 5: C1-C2-C4-C5 -90°; C2-C4-C5-C6 -171°; C4-C5-C6-C7 -51°; C5-C6-C7-O8 -62°; C6-C7-O8-H22 -42°; hydrogen bond O8-H···N9 2.29 Å, 0.060